## Enthalpies of isomers (computed, isolated molecules, 298.15 K)

### C3H6N2O2S (±0.18 kcal/mol)

isomer	enthalpy above the lowest of these (kcal/mol)
CS[N@]1C[C@H]1[N+](=O)[O-]	0.0
CS[N@]1C[C@@H]1[N+](=O)[O-]	1.7

### C17H13N5O2 (±0.3 kcal/mol)

isomer	enthalpy above the lowest of these (kcal/mol)
O=C(O)N(c1ccncn1)c1cccnc1/C=N/c1ccccc1	0.0
O=C(O)N(c1ccncn1)c1cccnc1/C=N\c1ccccc1	3.2

### C14H12N2 (±0.7 kcal/mol)

isomer	enthalpy above the lowest of these (kcal/mol)
N#CC[C@H]1CCC=C1c1ccc(C#N)cc1	0.0
N#CC/C=C(/c1ccc(C#N)cc1)C1CC1	26.1
Nc1ccc([C@H]2C=C2c2ccncc2)cc1	37.0
c1cc([C@@H]2[C@H]3[C@H](c4ccncc4)[C@@H]23)ccn1	39.8

### C15H17N (±0.7 kcal/mol)

isomer	enthalpy above the lowest of these (kcal/mol)
Cc1ccc(C[C@H](N)c2ccccc2)cc1	0.0
CC(C)(C)/C=C/C=C/c1ccc(C#N)cc1	22.5
C=C(/C=C/C(C)(C)C)c1ccc(C#N)cc1	25.0
C=C[C@H](C)C[C@@H](C=C)c1ccc(C#N)cc1	34.2
C=C(C)/C=C/C=C/C=C/c1ccc(N)cc1	35.9
C=C[C@H](Cc1ccccc1)C[C@H](C#N)C=C	36.0
C(=C/C1CCC1)/C=C/C=C/c1ccncc1	55.7
C=C[C@H](Cc1ccccc1)N/C=C\C#CC	64.0

### C9H11NO (±0.2 kcal/mol)

isomer	enthalpy above the lowest of these (kcal/mol)
CC/N=C/Oc1ccccc1	0.0
CC/N=C\Oc1ccccc1	0.7

### C11H16O3Si (±0.2 kcal/mol)

isomer	enthalpy above the lowest of these (kcal/mol)
C[Si](C)(C)[C@H]1C(=O)OC[C@@H]1c1ccco1	0.0
C[Si](C)(C)[C@H]1C(=O)OC[C@H]1c1ccco1	0.6